## Acidities, computed (gas phase, 298.15 K, ±0.5 kcal/mol)

### C=CCC(=O)OO

ion formed: atom | deprotonation enthalpy (kcal/mol)
C=C[CH-]C(=O)OO: C | 344.6
C=CCC(=O)O[O-]: O | 352.4

### Sc1cscc1-c1ccccc1

[S-]c1cscc1-c1ccccc1: S | 336.7

### CCC(CCN)CCN

CCC(CC[NH-])CCN: N | 385.9